Computed geometry (isolated molecules, Å, at the energy minimum):

17
C5H8BrNO2
C -1.939 -1.050 -0.324
H -0.257 -2.321 0.161
C 1.388 2.050 0.916
H -2.615 -1.471 0.425
H 2.199 0.063 0.593
O 0.072 1.711 0.874
N -0.165 0.413 0.346
H 3.380 1.424 0.627
C -1.418 0.241 0.211
C 2.393 1.094 0.329
H -2.110 1.036 0.478
O 1.689 3.096 1.413
H -1.318 -2.961 -1.095
C -0.862 -2.055 -0.702
Br 2.327 1.192 -1.607
H -0.197 -1.644 -1.458
H -2.567 -0.817 -1.187
SMILES: CC/C=N/OC(=O)CBr

27
C9H15NO2
C 0.932 -0.054 -0.513
H -1.988 -2.335 4.014
H 0.946 0.831 0.126
H 1.624 -0.757 -0.048
H 3.571 0.420 -2.353
H -2.912 0.011 3.969
O -1.144 -0.848 -1.429
C -1.990 -1.753 3.094
C 2.030 1.826 -3.262
H -2.179 -2.430 2.263
H -3.112 -0.123 2.219
H -4.058 -1.150 3.299
C 0.658 1.465 -2.650
C 2.693 1.020 -2.123
H 2.912 1.660 -1.267
O -0.971 -0.996 0.748
C -0.641 -1.133 2.922
H 1.303 -0.599 -2.555
H -0.168 1.232 -3.315
C -0.450 -0.648 -0.474
H 0.337 2.223 -1.933
H 2.172 1.337 -4.224
H -0.016 -0.943 3.787
C 1.346 0.289 -1.924
H 2.288 2.878 -3.356
N -0.100 -0.740 1.834
C -3.085 -0.686 3.149
SMILES: CC/C=N\OC(=O)CC1CCC1

24
C7H13NO3
O 0.453 -0.866 0.446
C 2.497 -1.362 -3.169
H 1.024 -2.952 -0.379
H -4.068 2.307 0.513
H -0.879 2.515 2.024
H 3.153 -0.685 -2.629
H -1.045 -0.519 2.280
C 0.242 0.421 0.848
H -1.821 1.684 3.284
H -2.713 3.395 0.882
H 2.981 -3.122 -2.009
H 0.256 0.460 2.956
C -0.495 0.412 2.165
C 2.100 -2.543 -2.299
O -2.473 1.394 1.348
H -3.751 2.789 2.193
C -3.290 2.535 1.234
N 1.167 -0.944 -0.780
H 1.465 -3.237 -2.856
O 0.615 1.395 0.267
C 1.373 -2.170 -1.050
C -1.424 1.597 2.266
H 1.620 -0.793 -3.470
H 3.011 -1.709 -4.063
SMILES: CC/C=N/OC(=O)CCOC